# Conformers, computed (gas phase, atoms numbered as in the SMILES, hydrogens last, ±0.1 kcal/mol)

## C=C(C)/C=N/OC(=O)CCN

conformer: shape | ΔE (kcal/mol)
1: C1-C2-C4-N5 -180°; C4-N5-O6-C7 -177°; N5-O6-C7-O8 1°; O6-C7-C9-C10 -176°; C7-C9-C10-N11 66° | 0.00
2: C1-C2-C4-N5 180°; C4-N5-O6-C7 -179°; N5-O6-C7-O8 -179°; O6-C7-C9-C10 179°; C7-C9-C10-N11 -67° | 0.09
3: C1-C2-C4-N5 -179°; C4-N5-O6-C7 -178°; N5-O6-C7-O8 179°; O6-C7-C9-C10 -178°; C7-C9-C10-N11 66° | 0.76
4: C1-C2-C4-N5 -180°; C4-N5-O6-C7 -179°; N5-O6-C7-O8 180°; O6-C7-C9-C10 -179°; C7-C9-C10-N11 -177° | 1.72
5: C1-C2-C4-N5 180°; C4-N5-O6-C7 -176°; N5-O6-C7-O8 2°; O6-C7-C9-C10 -178°; C7-C9-C10-N11 177° | 1.73

## C=C(C)/C=N\OC(=O)CP(C)C

1: C1-C2-C4-N5 179°; C4-N5-O6-C7 -180°; N5-O6-C7-O8 -179°; O6-C7-C9-P10 94°; C7-C9-P10-C11 60° | 0.00
2: C1-C2-C4-N5 -180°; C4-N5-O6-C7 -180°; N5-O6-C7-O8 178°; O6-C7-C9-P10 -94°; C7-C9-P10-C11 46° | 0.01
3: C1-C2-C4-N5 179°; C4-N5-O6-C7 -176°; N5-O6-C7-O8 6°; O6-C7-C9-P10 97°; C7-C9-P10-C11 58° | 0.08
4: C1-C2-C4-N5 -178°; C4-N5-O6-C7 -176°; N5-O6-C7-O8 -179°; O6-C7-C9-P10 83°; C7-C9-P10-C11 74° | 1.01
5: C1-C2-C4-N5 178°; C4-N5-O6-C7 166°; N5-O6-C7-O8 -3°; O6-C7-C9-P10 82°; C7-C9-P10-C11 172° | 1.03

## C=C(C)/C=N/OC(=O)Cc1ccc(N)cc1

1: C1-C2-C4-N5 180°; C4-N5-O6-C7 178°; N5-O6-C7-O8 2°; O6-C7-C9-C10 88°; C7-C9-C10-C11 70° | 0.00
2: C1-C2-C4-N5 180°; C4-N5-O6-C7 173°; N5-O6-C7-O8 0°; O6-C7-C9-C10 83°; C7-C9-C10-C11 74° | 0.04
3: C1-C2-C4-N5 180°; C4-N5-O6-C7 177°; N5-O6-C7-O8 3°; O6-C7-C9-C10 86°; C7-C9-C10-C11 -109° | 0.05
4: C1-C2-C4-N5 -180°; C4-N5-O6-C7 -179°; N5-O6-C7-O8 3°; O6-C7-C9-C10 90°; C7-C9-C10-C11 67° | 0.06
5: C1-C2-C4-N5 180°; C4-N5-O6-C7 -176°; N5-O6-C7-O8 3°; O6-C7-C9-C10 -136°; C7-C9-C10-C11 -70° | 0.54

## C=C(C)CC(=O)O/N=C/Br

1: C1-C2-C4-C5 114°; C2-C4-C5-O6 -4°; C4-C5-O7-N8 179°; C5-O7-N8-C9 -179° | 0.00
2: C1-C2-C4-C5 116°; C2-C4-C5-O6 90°; C4-C5-O7-N8 178°; C5-O7-N8-C9 -174° | 0.02
3: C1-C2-C4-C5 112°; C2-C4-C5-O6 -3°; C4-C5-O7-N8 0°; C5-O7-N8-C9 179° | 0.03

## C=C(C)CC(=O)O/N=C\Br

1: C1-C2-C4-C5 -113°; C2-C4-C5-O6 3°; C4-C5-O7-N8 -178°; C5-O7-N8-C9 -180° | 0.00
2: C1-C2-C4-C5 113°; C2-C4-C5-O6 89°; C4-C5-O7-N8 177°; C5-O7-N8-C9 -175° | 0.01
3: C1-C2-C4-C5 -121°; C2-C4-C5-O6 -111°; C4-C5-O7-N8 -178°; C5-O7-N8-C9 178° | 0.19
4: C1-C2-C4-C5 -5°; C2-C4-C5-O6 91°; C4-C5-O7-N8 177°; C5-O7-N8-C9 -179° | 0.68
5: C1-C2-C4-C5 112°; C2-C4-C5-O6 -3°; C4-C5-O7-N8 0°; C5-O7-N8-C9 180° | 0.83

## C=C(C)CC(=O)O/N=C\C(N)=O

1: C1-C2-C4-C5 120°; C2-C4-C5-O6 133°; C4-C5-O7-N8 -178°; C5-O7-N8-C9 -176°; N8-C9-C10-N11 10° | 0.00
2: C1-C2-C4-C5 114°; C2-C4-C5-O6 -4°; C4-C5-O7-N8 3°; C5-O7-N8-C9 -178°; N8-C9-C10-N11 -2° | 0.13
3: C1-C2-C4-C5 -115°; C2-C4-C5-O6 -93°; C4-C5-O7-N8 6°; C5-O7-N8-C9 -176°; N8-C9-C10-N11 -2° | 0.52